Conformers (calculated, isolated molecules, atoms numbered as in the SMILES, hydrogens last, machine-learned potential, ±0.4 kJ/mol):

C[C@H](NC(=O)c1ccccc1)C(F)(F)F

| conformer | shape | energy above the lowest (kJ/mol) |
| --- | --- | --- |
| 1 | C1-C2-N3-C4 117°; C2-N3-C4-O5 1°; N3-C4-C6-C7 155°; C1-C2-C12-F13 -177° | 0.0 |
| 2 | C1-C2-N3-C4 133°; C2-N3-C4-O5 -3°; N3-C4-C6-C7 23°; C1-C2-C12-F13 -178° | 0.8 |
| 3 | C1-C2-N3-C4 -45°; C2-N3-C4-O5 3°; N3-C4-C6-C7 -25°; C1-C2-C12-F13 -176° | 14.9 |
| 4 | C1-C2-N3-C4 154°; C2-N3-C4-O5 149°; N3-C4-C6-C7 -43°; C1-C2-C12-F13 -59° | 17.2 |
| 5 | C1-C2-N3-C4 97°; C2-N3-C4-O5 -150°; N3-C4-C6-C7 44°; C1-C2-C12-F13 -55° | 17.5 |

C[C@H]1[C@H]2CC[C@]23CC[C@]3(C(C)(C)C)[C@@]1(C)NO

| conformer | shape | energy above the lowest (kJ/mol) |
| --- | --- | --- |
| 1 | C8-C9-C10-C11 46°; C9-C14-N16-O17 -88°; C14-N16-O17-H44 120° | 0.0 |
| 2 | C8-C9-C10-C11 47°; C9-C14-N16-O17 -179°; C14-N16-O17-H44 121° | 2.9 |
| 3 | C8-C9-C10-C11 -70°; C9-C14-N16-O17 53°; C14-N16-O17-H44 124° | 10.3 |
| 4 | C8-C9-C10-C11 -69°; C9-C14-N16-O17 -92°; C14-N16-O17-H44 -58° | 12.6 |

C[C@H]1[C@H]2CC[C@]23CC[C@@]3(C(C)(C)C)[C@]1(C)NO

| conformer | shape | energy above the lowest (kJ/mol) |
| --- | --- | --- |
| 1 | C8-C9-C10-C11 -44°; C9-C14-N16-O17 180°; C14-N16-O17-H44 129° | 0.0 |
| 2 | C8-C9-C10-C11 76°; C9-C14-N16-O17 74°; C14-N16-O17-H44 119° | 4.4 |
| 3 | C8-C9-C10-C11 -162°; C9-C14-N16-O17 -174°; C14-N16-O17-H44 -123° | 5.3 |
| 4 | C8-C9-C10-C11 -44°; C9-C14-N16-O17 -177°; C14-N16-O17-H44 -56° | 12.3 |

C[C@H]1[C@H]2CC[C@@]23CC[C@@]3(C(C)(C)C)[C@]1(C)NO

| conformer | shape | energy above the lowest (kJ/mol) |
| --- | --- | --- |
| 1 | C8-C9-C10-C11 72°; C9-C14-N16-O17 -170°; C14-N16-O17-H44 -124° | 0.0 |
| 2 | C8-C9-C10-C11 71°; C9-C14-N16-O17 178°; C14-N16-O17-H44 127° | 3.1 |
| 3 | C8-C9-C10-C11 -46°; C9-C14-N16-O17 89°; C14-N16-O17-H44 -124° | 10.1 |

CCOCN[C@H]1C[C@H](C(F)(F)F)CN1C

| conformer | shape | energy above the lowest (kJ/mol) |
| --- | --- | --- |
| 1 | C1-C2-O3-C4 -88°; C2-O3-C4-N5 -78°; O3-C4-N5-C6 -57°; C4-N5-C6-C7 78°; C7-C8-C9-F10 66° | 0.0 |
| 2 | C1-C2-O3-C4 175°; C2-O3-C4-N5 67°; O3-C4-N5-C6 68°; C4-N5-C6-C7 -58°; C7-C8-C9-F10 63° | 2.0 |
| 3 | C1-C2-O3-C4 -74°; C2-O3-C4-N5 -168°; O3-C4-N5-C6 61°; C4-N5-C6-C7 -66°; C7-C8-C9-F10 -178° | 5.6 |
| 4 | C1-C2-O3-C4 -85°; C2-O3-C4-N5 -72°; O3-C4-N5-C6 166°; C4-N5-C6-C7 66°; C7-C8-C9-F10 -174° | 9.5 |
| 5 | C1-C2-O3-C4 74°; C2-O3-C4-N5 170°; O3-C4-N5-C6 -65°; C4-N5-C6-C7 141°; C7-C8-C9-F10 58° | 10.7 |

CCOCN[C@H]1C[C@@H](C(F)(F)F)CN1C

| conformer | shape | energy above the lowest (kJ/mol) |
| --- | --- | --- |
| 1 | C1-C2-O3-C4 179°; C2-O3-C4-N5 -176°; O3-C4-N5-C6 80°; C4-N5-C6-C7 -51°; C7-C8-C9-F10 179° | 0.0 |
| 2 | C1-C2-O3-C4 174°; C2-O3-C4-N5 69°; O3-C4-N5-C6 77°; C4-N5-C6-C7 147°; C7-C8-C9-F10 -179° | 3.0 |
| 3 | C1-C2-O3-C4 76°; C2-O3-C4-N5 66°; O3-C4-N5-C6 78°; C4-N5-C6-C7 75°; C7-C8-C9-F10 -179° | 7.9 |
| 4 | C1-C2-O3-C4 82°; C2-O3-C4-N5 -177°; O3-C4-N5-C6 58°; C4-N5-C6-C7 70°; C7-C8-C9-F10 -65° | 11.4 |
| 5 | C1-C2-O3-C4 73°; C2-O3-C4-N5 65°; O3-C4-N5-C6 49°; C4-N5-C6-C7 72°; C7-C8-C9-F10 -64° | 13.1 |